## Bonds broken and formed (computed, gas phase, 298.15 K, bond dissociation enthalpies in kJ/mol, ±1.9 kJ/mol)

CC(C)CC(=O)Cl + ClCl -> CC(C)C(Cl)C(=O)Cl + Cl; broken C-H in CC(C)CC(=O)Cl 390.5, Cl-Cl in ClCl 242.0; formed C-Cl in CC(C)C(Cl)C(=O)Cl 307.9, H-Cl in Cl 431.1; ΔH 632.5 - 739.0 = -106.5 kJ/mol

COCC(=O)Cl + Cl -> O=C(Cl)Cl + COC; broken C-C in COCC(=O)Cl 341.6, Cl-H in Cl 431.1; formed C-Cl in O=C(Cl)Cl 320.1, C-H in COC 402.0; ΔH 772.7 - 722.1 = 50.6 kJ/mol